Bond lengths and angles, computed (gas phase, atoms numbered as in the SMILES, hydrogens last)

O=C[C@@H](/C=C\C(=O)O)C(F)F:

bond: length (Å)
- O1=C2: 1.203
- C2-C3: 1.527
- C3-C4: 1.499
- C4=C5: 1.338
- C5-C6: 1.474
- C6=O7: 1.209
- C6-O8: 1.345
- C3-C9: 1.511
- C9-F10: 1.360
- C9-F11: 1.359
- C2-H12: 1.100
- C3-H13: 1.093
- C4-H14: 1.082
- C5-H15: 1.080
- O8-H16: 0.966
- C9-H17: 1.086

angle: value (degrees)
- O1-C2-C3: 123.0
- C2-C3-C4: 111.1
- C2-C3-C9: 110.4
- C4-C3-C9: 111.8
- C3-C4-C5: 126.3
- C4-C5-C6: 123.6
- C5-C6-O7: 126.2
- C5-C6-O8: 111.3
- O7-C6-O8: 122.5
- C3-C9-F10: 109.4
- C3-C9-F11: 110.2
- F10-C9-F11: 106.8

CO[C@@](C)(O)CF:

bond: length (Å)
- C1-O2: 1.417
- O2-C3: 1.409
- C3-C4: 1.515
- C3-O5: 1.403
- C3-C6: 1.518
- C6-F7: 1.387
- C1-H8: 1.089
- C1-H9: 1.091
- C1-H10: 1.085
- C4-H11: 1.087
- C4-H12: 1.088
- C4-H13: 1.087
- O5-H14: 0.963
- C6-H15: 1.088
- C6-H16: 1.087

angle: value (degrees)
- C1-O2-C3: 115.1
- O2-C3-C4: 112.9
- O2-C3-O5: 111.4
- O2-C3-C6: 104.7
- C4-C3-O5: 107.1
- C4-C3-C6: 110.8
- O5-C3-C6: 109.9
- C3-C6-F7: 109.1

CC(C)N(N)[C@@H]1CNCNC[C@@H]1B(O)OCCO:

bond: length (Å)
- C1-C2: 1.522
- C2-C3: 1.528
- C2-N4: 1.485
- N4-N5: 1.432
- N4-C6: 1.484
- C6-C7: 1.540
- C7-N8: 1.455
- N8-C9: 1.453
- C9-N10: 1.455
- N10-C11: 1.452
- C11-C12: 1.548
- C12-B13: 1.591
- B13-O14: 1.369
- B13-O15: 1.358
- O15-C16: 1.428
- C16-C17: 1.513
- C17-O18: 1.410
- C12-C6: 1.542
- C1-H19: 1.090
- C1-H20: 1.089
- C1-H21: 1.089
- C2-H22: 1.088
- C3-H23: 1.091
- C3-H24: 1.089
- C3-H25: 1.089
- N5-H26: 1.011
- N5-H27: 1.016
- C6-H28: 1.104
- C7-H29: 1.089
- C7-H30: 1.085
- N8-H31: 1.009
- C9-H32: 1.091
- C9-H33: 1.091
- N10-H34: 1.010
- C11-H35: 1.093
- C11-H36: 1.094
- C12-H37: 1.097
- O14-H38: 0.957
- C16-H39: 1.088
- C16-H40: 1.090
- C17-H41: 1.090
- C17-H42: 1.095
- O18-H43: 0.976

angle: value (degrees)
- C1-C2-C3: 110.9
- C1-C2-N4: 110.3
- C3-C2-N4: 114.4
- C2-N4-N5: 111.5
- C2-N4-C6: 114.3
- N5-N4-C6: 109.0
- N4-C6-C7: 109.8
- N4-C6-C12: 110.1
- C7-C6-C12: 113.9
- C6-C7-N8: 113.3
- C7-N8-C9: 116.1
- N8-C9-N10: 117.8
- C9-N10-C11: 114.7
- N10-C11-C12: 116.2

CP(C)c1snc2c([Si](C)(C)CCCO)nnnc12:

bond: length (Å)
- C1-P2: 1.835
- P2-C3: 1.834
- P2-C4: 1.815
- C4:S5: 1.691
- S5:N6: 1.635
- N6:C7: 1.337
- C7:C8: 1.427
- C8-Si9: 1.910
- Si9-C10: 1.864
- Si9-C11: 1.865
- Si9-C12: 1.868
- C12-C13: 1.532
- C13-C14: 1.521
- C14-O15: 1.411
- C8:N16: 1.318
- N16:N17: 1.391
- N17:N18: 1.280
- N18:C19: 1.368
- C19:C4: 1.401
- C19:C7: 1.409
- C1-H20: 1.090
- C1-H21: 1.089
- C1-H22: 1.090
- C3-H23: 1.089
- C3-H24: 1.088
- C3-H25: 1.090
- C10-H26: 1.090
- C10-H27: 1.092
- C10-H28: 1.090
- C11-H29: 1.090
- C11-H30: 1.091
- C11-H31: 1.091
- C12-H32: 1.095
- C12-H33: 1.093
- C13-H34: 1.092
- C13-H35: 1.094
- C14-H36: 1.090
- C14-H37: 1.098
- O15-H38: 0.967

angle: value (degrees)
- C1-P2-C3: 100.7
- C1-P2-C4: 99.2
- C3-P2-C4: 99.0
- P2-C4-S5: 126.4
- P2-C4-C19: 128.0
- S5-C4-C19: 105.3
- C4-S5-N6: 99.1
- S5-N6-C7: 107.0
- N6-C7-C8: 126.8
- N6-C7-C19: 116.5
- C8-C7-C19: 116.7
- C7-C8-Si9: 122.9
- C7-C8-N16: 117.7
- Si9-C8-N16: 119.4

CN(CO)c1nnc(O)s1:

bond: length (Å)
- C1-N2: 1.456
- N2-C3: 1.452
- C3-O4: 1.404
- N2-C5: 1.371
- C5:N6: 1.301
- N6:N7: 1.383
- N7:C8: 1.284
- C8-O9: 1.338
- C8:S10: 1.733
- S10:C5: 1.750
- C1-H11: 1.087
- C1-H12: 1.088
- C1-H13: 1.092
- C3-H14: 1.086
- C3-H15: 1.089
- O4-H16: 0.964
- O9-H17: 0.965

angle: value (degrees)
- C1-N2-C3: 116.0
- C1-N2-C5: 117.3
- C3-N2-C5: 113.6
- N2-C3-O4: 113.8
- N2-C5-N6: 123.4
- N2-C5-S10: 122.3
- N6-C5-S10: 114.3
- C5-N6-N7: 112.6
- N6-N7-C8: 111.8
- N7-C8-O9: 124.8
- N7-C8-S10: 116.0
- O9-C8-S10: 119.2
- C8-S10-C5: 85.3